Bond dissociation enthalpy by substituent, calculated (isolated molecules, 298.15 K, ±0.02 eV)

substituent,molecule,product,bond dissociation enthalpy (eV)
vinyl,C=CC(C)Cl,C=C[CH]Cl + [CH3],3.255
2-thienyl,CC(Cl)c1cccs1,[CH3] + Cl[CH]c1cccs1,3.258
2-furyl,CC(Cl)c1ccco1,[CH3] + Cl[CH]c1ccco1,3.286
isopropenyl,C=C(C)C(C)Cl,C=C(C)[CH]Cl + [CH3],3.300
4-cyanophenyl,CC(Cl)c1ccc(C#N)cc1,[CH3] + N#Cc1ccc([CH]Cl)cc1,3.316
4-nitrophenyl,CC(Cl)c1ccc([N+](=O)[O-])cc1,[CH3] + O=[N+]([O-])c1ccc([CH]Cl)cc1,3.317
4-aminophenyl,CC(Cl)c1ccc(N)cc1,[CH3] + Nc1ccc([CH]Cl)cc1,3.322
4-methylphenyl,Cc1ccc(C(C)Cl)cc1,Cc1ccc([CH]Cl)cc1 + [CH3],3.341
4-(trifluoromethyl)phenyl,CC(Cl)c1ccc(C(F)(F)F)cc1,[CH3] + FC(F)(F)c1ccc([CH]Cl)cc1,3.346
phenyl,CC(Cl)c1ccccc1,[CH3] + Cl[CH]c1ccccc1,3.349
4-fluorophenyl,CC(Cl)c1ccc(F)cc1,[CH3] + Fc1ccc([CH]Cl)cc1,3.356
carboxy,CC(Cl)C(=O)O,[CH3] + O=C(O)[CH]Cl,3.588
methoxycarbonyl,COC(=O)C(C)Cl,COC(=O)[CH]Cl + [CH3],3.601
methylthio,CSC(C)Cl,CS[CH]Cl + [CH3],3.639
trimethylsilyl,CC(Cl)[Si](C)(C)C,[CH3] + C[Si](C)(C)[CH]Cl,3.643
silyl,CC([SiH3])Cl,[CH3] + [SiH3][CH]Cl,3.644
carbamoyl,CC(Cl)C(N)=O,[CH3] + NC(=O)[CH]Cl,3.647
dimethylphosphino,CC(Cl)P(C)C,[CH3] + CP(C)[CH]Cl,3.690
cyclopropyl,CC(Cl)C1CC1,[CH3] + Cl[CH]C1CC1,3.764
tert-butyl,CC(Cl)C(C)(C)C,[CH3] + CC(C)(C)[CH]Cl,3.794
dimethylamino,CC(Cl)N(C)C,[CH3] + CN(C)[CH]Cl,3.805
amino,CC(N)Cl,[CH3] + N[CH]Cl,3.826
chloro,CC(Cl)Cl,[CH3] + Cl[CH]Cl,3.831
chloromethyl,CC(Cl)CCl,[CH3] + Cl[CH]CCl,3.853
hydroxy,CC(O)Cl,[CH3] + O[CH]Cl,3.858
ethyl,CCC(C)Cl,CC[CH]Cl + [CH3],3.859
allyl,C=CCC(C)Cl,C=CC[CH]Cl + [CH3],3.868
carboxymethyl,CC(Cl)CC(=O)O,[CH3] + O=C(O)C[CH]Cl,3.874
2-oxopropyl,CC(=O)CC(C)Cl,CC(=O)C[CH]Cl + [CH3],3.880
aminomethyl,CC(Cl)CN,[CH3] + NC[CH]Cl,3.881
2-hydroxyethyl,CC(Cl)CCO,[CH3] + OCC[CH]Cl,3.882
fluoromethyl,CC(Cl)CF,[CH3] + FC[CH]Cl,3.894
propargyl,C#CCC(C)Cl,C#CC[CH]Cl + [CH3],3.906
phenoxy,CC(Cl)Oc1ccccc1,[CH3] + Cl[CH]Oc1ccccc1,3.914
methylsulfonyl,CC(Cl)S(C)(=O)=O,[CH3] + CS(=O)(=O)[CH]Cl,3.921
hydroxymethyl,CC(Cl)CO,[CH3] + OC[CH]Cl,3.932
trifluoromethyl,CC(Cl)C(F)(F)F,[CH3] + FC(F)(F)[CH]Cl,3.940
acetoxy,CC(=O)OC(C)Cl,CC(=O)O[CH]Cl + [CH3],3.984
trifluoromethoxy,CC(Cl)OC(F)(F)F,[CH3] + FC(F)(F)O[CH]Cl,4.015
fluoro,CC(F)Cl,[CH3] + F[CH]Cl,4.038

substituent,molecule,product,bond dissociation enthalpy (eV)
dimethylamino,CN(C)NC(=O)NOC(F)(F)F,CN(C)[N]C(=O)NOC(F)(F)F + [H],3.576
ethynyl,C#CNC(=O)NOC(F)(F)F,C#C[N]C(=O)NOC(F)(F)F + [H],4.007
bromo,O=C(NBr)NOC(F)(F)F,O=C([N]Br)NOC(F)(F)F + [H],4.204
2-hydroxyethyl,O=C(NCCO)NOC(F)(F)F,O=C([N]CCO)NOC(F)(F)F + [H],4.743
carboxymethyl,O=C(O)CNC(=O)NOC(F)(F)F,O=C(O)C[N]C(=O)NOC(F)(F)F + [H],4.777
H,NC(=O)NOC(F)(F)F,[NH]C(=O)NOC(F)(F)F + [H],4.923
dihydroxyboryl,O=C(NOC(F)(F)F)NB(O)O,O=C([N]B(O)O)NOC(F)(F)F + [H],5.223